Calculated positions (Å), relaxed positions (Å), forces (eV/Å, ±0.009) and work on the way back, half of force times distance (eV), distorted molecules. Atoms in the order of the SMILES, hydrogens last

**CC(=O)NCOCOCc1cccs1**

atom x y z x0 y0 z0 Fx Fy Fz work
C1 -1.59 2.13 -0.07 -1.60 2.10 -0.01 -1.26 1.72 7.18 0.20
C2 -0.76 1.95 -1.18 -0.69 1.91 -1.20 2.24 -5.54 -0.94 0.20
O3 -0.25 2.86 -1.73 -0.26 2.84 -1.85 1.13 1.02 -1.98 0.10
N4 -0.48 0.44 -1.52 -0.42 0.60 -1.52 2.61 15.03 -7.88 1.28
C5 0.51 0.24 -2.58 0.49 0.26 -2.56 -5.53 3.12 0.20 0.09
O6 1.69 0.13 -2.06 1.81 0.02 -2.11 4.60 -1.10 -0.04 0.34
C7 1.89 -1.16 -1.72 2.01 -1.28 -1.63 6.19 -0.66 3.75 0.58
O8 1.20 -1.55 -0.63 1.23 -1.57 -0.50 -1.45 0.51 4.33 0.25
C9 1.55 -0.78 0.65 1.60 -0.79 0.63 0.52 -1.66 -2.80 0.05
C10 0.45 -0.68 1.55 0.43 -0.73 1.56 -4.66 -2.54 0.51 0.11
C11 -0.78 -1.52 1.47 -0.72 -1.46 1.51 2.85 1.78 -1.73 0.10
C12 -1.72 -1.07 2.39 -1.63 -1.12 2.55 3.89 0.49 0.79 0.23
C13 -1.06 -0.25 3.29 -1.15 -0.14 3.36 -7.47 1.52 4.27 0.57
S14 0.32 0.35 2.92 0.41 0.38 2.87 5.06 0.85 -2.54 0.30
H15 -1.31 3.18 0.57 -1.31 3.00 0.51 -0.72 -2.86 -2.10 0.32
H16 -2.61 2.23 -0.36 -2.62 2.23 -0.38 -1.18 0.24 -0.41 0.01
H17 -1.61 1.31 0.77 -1.59 1.25 0.67 0.29 1.08 -1.81 0.06
H18 -0.72 -0.18 -1.00 -0.69 -0.11 -0.86 -3.54 -9.14 7.86 0.18
H19 0.51 1.15 -3.22 0.54 1.10 -3.24 -0.45 -0.99 0.19 0.02
H20 0.04 -0.63 -2.94 0.12 -0.63 -3.08 0.54 -1.50 -1.97 0.16
H21 1.72 -1.98 -2.31 1.72 -2.02 -2.37 -0.97 -1.08 -3.07 0.11
H22 3.07 -1.36 -1.44 3.08 -1.35 -1.41 -2.25 1.20 -0.86 -0.02
H23 1.91 0.14 0.37 1.88 0.22 0.31 0.49 2.31 -0.97 0.11
H24 2.38 -1.22 1.11 2.47 -1.24 1.11 1.18 -1.37 0.39 0.07
H25 -0.95 -2.29 0.67 -0.89 -2.22 0.76 0.39 1.01 0.97 0.09
H26 -2.55 -1.59 2.60 -2.60 -1.58 2.68 -3.33 -1.37 0.67 0.10
H27 -1.56 0.40 4.18 -1.62 0.31 4.22 0.85 -2.06 -2.00 0.03

Sum of the work: 5.65 eV. Energy above the relaxed shape: 5.71 eV

**NCC(=O)OC(=O)CS**

atom x y z x0 y0 z0 Fx Fy Fz work
N1 0.91 -2.46 -1.53 0.75 -2.34 -1.63 -4.52 4.87 -4.63 0.89
C2 -0.14 -1.13 -1.49 -0.20 -1.28 -1.46 -4.54 -14.57 11.05 1.39
C3 -0.33 -0.64 0.04 -0.21 -0.62 -0.10 -1.50 -0.33 -11.26 0.69
O4 0.56 -0.73 0.70 0.56 -0.85 0.80 6.90 -1.35 8.38 0.50
O5 -1.26 0.24 -0.04 -1.24 0.27 -0.01 -3.82 2.76 2.28 0.04
C6 -1.38 1.16 1.03 -1.32 1.21 1.00 -2.33 2.91 1.09 -0.01
O7 -2.50 1.49 1.46 -2.41 1.53 1.37 3.66 -1.64 -1.54 0.20
C8 -0.05 1.91 1.47 -0.05 1.83 1.52 -1.11 -4.35 2.93 0.25
S9 1.06 2.30 0.22 1.11 2.38 0.24 1.56 1.07 -1.99 0.06
H10 0.55 -3.08 -0.94 0.58 -3.08 -0.96 -0.76 -2.33 2.98 -0.04
H11 1.69 -1.97 -1.35 1.69 -2.01 -1.43 3.51 0.82 1.56 -0.08
H12 -1.18 -1.55 -1.67 -1.21 -1.64 -1.65 1.32 0.18 -0.50 -0.03
H13 0.03 -0.54 -2.10 -0.02 -0.49 -2.19 3.29 9.81 -9.24 0.58
H14 -0.36 2.76 2.11 -0.35 2.70 2.09 0.32 -0.49 -0.59 0.02
H15 0.44 1.03 2.15 0.46 1.12 2.17 -1.00 2.39 -1.21 0.09
H16 2.00 1.31 0.13 1.87 1.28 0.23 -0.96 0.26 0.69 0.09

Sum of the work: 4.64 eV. Energy above the relaxed shape: 4.57 eV